# Computed bonds broken and formed (isolated molecules, 298.15 K, bond dissociation enthalpies in kcal/mol, ±0.5 kcal/mol)

CC(=O)OCSCC(N)=O + CCl (chloromethane) -> CNC(=O)CSCOC(C)=O + Cl (hydrogen chloride): ΔH -1.7 kcal/mol
  broken: N-H in CC(=O)OCSCC(N)=O 114.1, C-Cl in CCl (chloromethane) 83.6
  formed: N-C in CNC(=O)CSCOC(C)=O 96.4, H-Cl in Cl (hydrogen chloride) 103.0

O=C1OCC1B(O)O + CCl (chloromethane) -> C (methane) + O=C1OCC1(Cl)B(O)O: ΔH -0.5 kcal/mol
  broken: H-C in O=C1OCC1B(O)O 94.9, C-Cl in CCl (chloromethane) 83.6
  formed: H-C in C (methane) 104.7, C-Cl in O=C1OCC1(Cl)B(O)O 74.3